## Enthalpies of homolysis of C#CC1OC1CCl, computed (isolated molecules, 298.15 K, ±0.4 kcal/mol)

bond,radicals formed,enthalpy of homolysis (kcal/mol)
C-C,[C]#C + ClCC1[CH]O1,128.6
C-C,C#CC1[CH]O1 + [CH2]Cl,94.2
C-Cl,C#CC1OC1[CH2] + [Cl],81.3
C-H,[C]#CC1OC1CCl + [H],133.8
C-H,C#C[C]1OC1CCl + [H],97.8
C-H,C#CC1O[C]1CCl + [H],102.5
C-H,C#CC1OC1[CH]Cl + [H],95.9